Proton affinities, calculated (isolated molecules, 298.15 K, ±0.5 kcal/mol)

O=C(C[N+](=O)[O-])OO

ion formed: atom, proton affinity (kcal/mol)
O=[N+]([O-])CC(=[OH+])OO: O, 181.4

O=C(O)CCC(=O)OO

O=C(O)CCC(=[OH+])OO: O, 201.2

CC(=O)OOC(=O)CO

CC(=O)OOC(=[OH+])CO: O, 191.2
CC(=O)O[OH+]C(=O)CO: O, 174.7

CC(=O)OOC(=O)CS

CC(=[OH+])OOC(=O)CS: O, 193.2
CC(=O)OOC(=[OH+])CS: O, 192.3
CC(=O)OOC(=O)C[SH2+]: S, 185.2

CCC(=O)OOC(C)=O

CCC(=[OH+])OOC(C)=O: O, 191.1
CCC(=O)OOC(C)=[OH+]: O, 190.6

C#CCOOC(C)=O

C#CCOOC(C)=[OH+]: O, 198.5